**Vibrations (computed, isolated molecules, harmonic)**

Nc1ccc(CCO)cc1N, C8H12N2O:

Harmonic vibrations (cm^-1): 40, 76, 138, 190, 216, 244, 297, 314, 351, 372, 435, 438, 449, 469, 524, 577, 639, 710, 733, 754, 785, 803, 834, 869, 895, 924, 943, 992, 1054, 1093, 1096, 1130, 1175, 1189, 1204, 1226, 1283, 1319, 1340, 1364, 1371, 1388, 1427, 1479, 1487, 1516, 1562, 1630, 1650, 1665, 1679, 3009, 3041, 3093, 3103, 3157, 3166, 3184, 3519, 3522, 3628, 3632, 3806
Zero-point energy: 123.2 kcal/mol
Entropy at 298.15 K (vibrations below 60 cm^-1 counted as 60): 422.6 J/(mol K)
Rotational constants (GHz): 2.126, 0.677, 0.578

Nc1ccc(CCc2nnsn2)cc1CCO, C11H14N4OS:

Harmonic vibrations (cm^-1): 17, 35, 48, 59, 100, 112, 122, 149, 197, 251, 300, 306, 326, 355, 360, 409, 426, 449, 453, 495, 501, 553, 577, 599, 640, 658, 698, 730, 733, 755, 794, 819, 836, 867, 877, 890, 909, 949, 957, 960, 983, 1002, 1041, 1056, 1080, 1100, 1136, 1169, 1183, 1194, 1221, 1235, 1242, 1264, 1310, 1329, 1333, 1349, 1354, 1369, 1384, 1395, 1415, 1470, 1476, 1491, 1493, 1513, 1516, 1549, 1633, 1659, 1680, 3022, 3045, 3052, 3063, 3095, 3101, 3110, 3126, 3149, 3161, 3178, 3540, 3643, 3809
Zero-point energy: 155.8 kcal/mol
Entropy at 298.15 K (vibrations below 60 cm^-1 counted as 60): 529.6 J/(mol K)
Rotational constants (GHz): 0.589, 0.377, 0.275

Nc1ccc(CO)c2c1[C@H](/C=N\O)CCC2, C12H16N2O2:

Harmonic vibrations (cm^-1): 44, 78, 82, 89, 124, 163, 203, 210, 242, 271, 301, 322, 341, 354, 382, 407, 424, 445, 460, 486, 516, 527, 551, 569, 588, 628, 646, 726, 753, 800, 827, 860, 866, 893, 898, 931, 946, 963, 989, 1023, 1043, 1045, 1077, 1107, 1124, 1136, 1178, 1193, 1198, 1213, 1236, 1275, 1280, 1300, 1323, 1331, 1339, 1359, 1367, 1375, 1384, 1385, 1396, 1420, 1471, 1485, 1496, 1503, 1521, 1524, 1631, 1645, 1689, 1706, 3021, 3025, 3034, 3040, 3070, 3087, 3089, 3091, 3096, 3159, 3164, 3182, 3580, 3691, 3833, 3844
Zero-point energy: 169.7 kcal/mol
Entropy at 298.15 K (vibrations below 60 cm^-1 counted as 60): 503.0 J/(mol K)
Rotational constants (GHz): 0.884, 0.388, 0.299

Nc1ccc(COc2oc(C(F)F)cc2F)c(Cl)c1, C12H9ClF3NO2:

Harmonic vibrations (cm^-1): 14, 22, 28, 42, 76, 86, 123, 161, 176, 203, 249, 276, 295, 307, 312, 328, 381, 410, 428, 448, 460, 474, 530, 564, 569, 588, 621, 640, 653, 687, 706, 730, 765, 807, 820, 842, 845, 869, 926, 958, 972, 996, 1006, 1071, 1085, 1112, 1131, 1167, 1169, 1181, 1237, 1251, 1274, 1288, 1299, 1332, 1345, 1384, 1394, 1436, 1465, 1471, 1509, 1544, 1621, 1635, 1654, 1673, 1742, 3077, 3102, 3157, 3177, 3192, 3195, 3284, 3577, 3682
Zero-point energy: 123.4 kcal/mol
Entropy at 298.15 K (vibrations below 60 cm^-1 counted as 60): 555.9 J/(mol K)
Rotational constants (GHz): 0.499, 0.233, 0.195